# Computed bond dissociation enthalpy by substituent (gas phase, 298.15 K, ±0.5 kcal/mol)

substituent: molecule | product | bond dissociation enthalpy (kcal/mol)
tert-butyl: CC(C)(C)C(N)C(=O)OCS | CC(C)(C)[C](N)C(=O)OCS + [H] | 82.7
chloro: NC(Cl)C(=O)OCS | N[C](Cl)C(=O)OCS + [H] | 85.0
ethyl: CCC(N)C(=O)OCS | CC[C](N)C(=O)OCS + [H] | 81.1
aminomethyl: NCC(N)C(=O)OCS | NC[C](N)C(=O)OCS + [H] | 78.4
hydroxymethyl: NC(CO)C(=O)OCS | N[C](CO)C(=O)OCS + [H] | 83.2
methyl: CC(N)C(=O)OCS | C[C](N)C(=O)OCS + [H] | 80.7
acetamido: CC(=O)NC(N)C(=O)OCS | CC(=O)N[C](N)C(=O)OCS + [H] | 74.1
methylsulfonyl: CS(=O)(=O)C(N)C(=O)OCS | CS(=O)(=O)[C](N)C(=O)OCS + [H] | 81.5
carbamoyl: NC(=O)C(N)C(=O)OCS | N[C](C(N)=O)C(=O)OCS + [H] | 83.5
cyclopropyl: NC(C(=O)OCS)C1CC1 | N[C](C(=O)OCS)C1CC1 + [H] | 78.5
phenyl: NC(C(=O)OCS)c1ccccc1 | N[C](C(=O)OCS)c1ccccc1 + [H] | 73.9
ethynyl: C#CC(N)C(=O)OCS | C#C[C](N)C(=O)OCS + [H] | 73.4

phenoxy: O=C(OCCO)OCOc1ccccc1 | O=C(O[CH]Oc1ccccc1)OCCO + [H] | 98.6
fluoro: O=C(OCF)OCCO | O=C(O[CH]F)OCCO + [H] | 102.9
methylsulfinyl: CS(=O)COC(=O)OCCO | CS(=O)[CH]OC(=O)OCCO + [H] | 99.6
H: COC(=O)OCCO | [CH2]OC(=O)OCCO + [H] | 100.2
tert-butyl: CC(C)(C)COC(=O)OCCO | CC(C)(C)[CH]OC(=O)OCCO + [H] | 99.3
2-furyl: O=C(OCCO)OCc1ccco1 | O=C(O[CH]c1ccco1)OCCO + [H] | 86.2

cyanomethyl: CC(C)NC(=S)NCC#N | CC(C)N[C]=S + N#CC[NH] | 89.3
bromo: CC(C)NC(=S)NBr | CC(C)N[C]=S + [NH]Br | 80.1
vinyl: C=CNC(=S)NC(C)C | C=C[NH] + CC(C)N[C]=S | 75.5
trifluoromethoxy: CC(C)NC(=S)NOC(F)(F)F | CC(C)N[C]=S + [NH]OC(F)(F)F | 76.6
aminomethyl: CC(C)NC(=S)NCN | CC(C)N[C]=S + [NH]CN | 90.6
acetoxy: CC(=O)ONC(=S)NC(C)C | CC(=O)O[NH] + CC(C)N[C]=S | 75.7
H: CC(C)NC(N)=S | CC(C)N[C]=S + [NH2] | 91.6